Calculated conformers of CC(=O)CC(=O)N(C)CC(N)=O (isolated molecules, atoms numbered as in the SMILES, hydrogens last, ±0.004 eV)

conformer,shape,relative energy (eV)
1,C1-C2-C4-C5 173°; C2-C4-C5-O6 -101°; C4-C5-N7-C8 -4°; C5-N7-C9-C10 94°; N7-C9-C10-N11 -14°; hydrogen bond N11-H···O3 2.10 Å,0.000
2,C1-C2-C4-C5 -59°; C2-C4-C5-O6 98°; C4-C5-N7-C8 9°; C5-N7-C9-C10 -87°; N7-C9-C10-N11 74°; hydrogen bond N11-H···O6 2.05 Å,0.008
3,C1-C2-C4-C5 -71°; C2-C4-C5-O6 104°; C4-C5-N7-C8 -10°; C5-N7-C9-C10 85°; N7-C9-C10-N11 -78°; hydrogen bond N11-H···O6 2.07 Å,0.014
4,C1-C2-C4-C5 163°; C2-C4-C5-O6 -97°; C4-C5-N7-C8 -17°; C5-N7-C9-C10 87°; N7-C9-C10-N11 -76°; hydrogen bond N11-H···O6 2.07 Å,0.036
5,C1-C2-C4-C5 159°; C2-C4-C5-O6 -108°; C4-C5-N7-C8 3°; C5-N7-C9-C10 -89°; N7-C9-C10-N11 75°; hydrogen bond N11-H···O6 2.05 Å,0.048